Conformers (calculated, gas phase, atoms numbered as in the SMILES, hydrogens last, machine-learned potential, ±0.004 eV)

**C[C@@H](CS(N)(=O)=O)[C@]12CC[C@@H]1CCNC2**

conformer: shape | relative energy (eV)
1: C1-C2-C3-S4 -71°; C2-C3-S4-N5 -168°; C3-S4-N5-H22 -123°; C1-C2-C8-C9 -68°; C2 on C8 axial; C9 on C8 equatorial; C10 on C11 equatorial | 0.000
2: C1-C2-C3-S4 -78°; C2-C3-S4-N5 -64°; C3-S4-N5-H22 -110°; C1-C2-C8-C9 -66°; C2 on C8 axial; C9 on C8 equatorial; C10 on C11 equatorial | 0.022
3: C1-C2-C3-S4 -66°; C2-C3-S4-N5 82°; C3-S4-N5-H22 -117°; C1-C2-C8-C9 -68°; C2 on C8 axial; C9 on C8 equatorial; C10 on C11 equatorial | 0.030
4: C1-C2-C3-S4 -88°; C2-C3-S4-N5 -65°; C3-S4-N5-H22 -115°; C1-C2-C8-C9 163°; C2 on C8 axial; C9 on C8 equatorial; C10 on C11 equatorial | 0.063
5: C1-C2-C3-S4 -94°; C2-C3-S4-N5 178°; C3-S4-N5-H22 -117°; C1-C2-C8-C9 168°; C2 on C8 axial; C9 on C8 equatorial; C10 on C11 equatorial | 0.073

**C[C@@H](CS(N)(=O)=O)[C@]12CC[C@H]1CCNC2**

1: C1-C2-C3-S4 -86°; C2-C3-S4-N5 -66°; C3-S4-N5-H22 125°; C1-C2-C8-C9 171°; C2 on C8 axial; C9 on C8 axial; C10 on C11 axial | 0.000
2: C1-C2-C3-S4 -86°; C2-C3-S4-N5 -66°; C3-S4-N5-H22 121°; C1-C2-C8-C9 163° | 0.040
3: C1-C2-C3-S4 -72°; C2-C3-S4-N5 78°; C3-S4-N5-H22 -120°; C1-C2-C8-C9 171°; C2 on C8 axial; C9 on C8 axial; C10 on C11 axial | 0.041
4: C1-C2-C3-S4 -83°; C2-C3-S4-N5 -178°; C3-S4-N5-H22 -119°; C1-C2-C8-C9 162° | 0.041
5: C1-C2-C3-S4 -59°; C2-C3-S4-N5 -168°; C3-S4-N5-H22 -123°; C1-C2-C8-C9 -49°; C2 on C8 axial; C9 on C8 axial; C10 on C11 axial | 0.063

**C#C[P@@H]Cc1ccc([N+](=O)[O-])cc1**

1: C2-P3-C4-C5 52°; P3-C4-C5-C6 86°; C7-C8-N9-O10 -178° | 0.000
2: C2-P3-C4-C5 -72°; P3-C4-C5-C6 98°; C7-C8-N9-O10 178° | 0.024
3: C2-P3-C4-C5 167°; P3-C4-C5-C6 84°; C7-C8-N9-O10 -179° | 0.034

**C#CCC=C=Cc1ccncc1**

1: C2-C3-C4-C5 121°; C5-C6-C7-C8 -178° | 0.000
2: C2-C3-C4-C5 123°; C5-C6-C7-C8 -179° | 0.010

**CC(C)(C)CCc1cccc(S)c1**

1: C1-C2-C5-C6 61°; C2-C5-C6-C7 180°; C5-C6-C7-C8 -88°; C10-C11-S12-H30 0° | 0.000
2: C1-C2-C5-C6 -179°; C2-C5-C6-C7 179°; C5-C6-C7-C8 -82°; C10-C11-S12-H30 0° | 0.001
3: C1-C2-C5-C6 -61°; C2-C5-C6-C7 -180°; C5-C6-C7-C8 87°; C10-C11-S12-H30 -179° | 0.001

**C1C[C@@H]2SCC[C@@H]3NNC[C@@]32C1**

conformer: shape; relative energy (eV)
1: differs in other angles; 0.000
2: differs in other angles; 0.176
3: differs in other angles; 0.178
4: differs in other angles; 0.235